Calculated geometry and vibrations (gas phase, Å, at the energy minimum)

**COc1nnccc1[C@](Br)(NN)OC1(C(N)=O)CCCCCCC1, C15H24BrN5O3**

Vibrational wavenumbers, cm⁻¹: 31, 40, 49, 68, 73, 99, 114, 120, 131, 143, 153, 165, 180, 185, 194, 209, 235, 245, 260, 276, 289, 297, 309, 322, 323, 342, 358, 376, 398, 414, 452, 478, 486, 510, 534, 554, 557, 593, 622, 628, 649, 669, 687, 708, 740, 755, 775, 790, 796, 816, 835, 869, 876, 886, 894, 900, 921, 987, 996, 999, 1014, 1021, 1045, 1048, 1058, 1086, 1092, 1112, 1120, 1137, 1140, 1154, 1157, 1164, 1182, 1183, 1207, 1217, 1234, 1247, 1261, 1265, 1278, 1296, 1310, 1316, 1325, 1338, 1363, 1379, 1381, 1389, 1395, 1399, 1405, 1412, 1417, 1444, 1482, 1485, 1488, 1491, 1492, 1496, 1497, 1507, 1514, 1524, 1539, 1591, 1634, 1636, 1667, 1754, 3011, 3016, 3019, 3036, 3042, 3054, 3056, 3062, 3063, 3067, 3080, 3083, 3106, 3118, 3128, 3148, 3172, 3201, 3225, 3483, 3504, 3510, 3593, 3671
Zero-point energy: 252.5 kcal/mol
Entropy at 298.15 K (vibrations below 60 cm^-1 counted as 60): 670.9 J/(mol K)
Rotational constants (GHz): 0.227, 0.220, 0.159

48
COc1nnccc1[C@](Br)(NN)OC1(C(N)=O)CCCCCCC1
H 1.213 1.342 1.238
C 1.451 -0.454 -2.154
H -3.910 0.838 0.036
C -0.586 2.406 1.590
H 2.564 -4.128 0.953
C 0.161 1.218 0.981
C -2.073 2.555 1.271
N 1.548 0.327 -3.211
H 0.982 -3.830 0.618
C -2.103 -0.197 -0.464
H -0.647 -2.602 -3.335
N 2.352 1.395 -3.191
N 0.210 -1.796 3.159
H 1.891 -2.681 -0.985
C -0.134 -0.521 2.852
C -0.070 -1.693 -3.470
H 0.099 1.283 -0.107
C -2.445 2.380 -0.209
O -0.476 0.298 3.688
H -0.447 2.406 2.668
H 0.746 -2.343 2.501
H -2.360 3.557 1.593
H -2.663 1.874 1.886
C -0.248 -0.206 1.351
O 0.516 -1.191 0.599
C 2.131 -0.230 -0.930
C -3.024 1.016 -0.582
H 0.608 -1.783 -4.314
C -1.689 -0.569 0.966
N 2.290 -2.465 -0.078
H -2.629 -1.050 -0.896
H -3.195 3.127 -0.473
C 1.862 -1.139 0.263
H -0.725 -0.841 -3.629
H 0.352 -1.970 4.139
N 1.858 -3.408 0.902
H -1.576 2.596 -0.839
H -1.765 -1.647 1.107
H -0.076 3.291 1.198
H -2.359 -0.114 1.694
H -1.216 -0.059 -1.086
O 0.660 -1.538 -2.247
H 3.557 1.105 -0.068
C 3.058 1.629 -2.100
H 3.705 2.493 -2.144
H -3.380 1.068 -1.614
C 2.979 0.846 -0.942
Br 3.002 -0.600 1.815

**O=[N+]([O-])[C@@H]1CC[C@H](Cc2ccccc2)CC1, C13H17NO2**

Vibrational wavenumbers, cm⁻¹: 22, 25, 38, 67, 95, 178, 186, 208, 264, 305, 342, 345, 378, 402, 411, 460, 501, 530, 585, 626, 631, 712, 727, 747, 762, 803, 808, 835, 858, 859, 917, 926, 940, 956, 965, 987, 987, 1005, 1019, 1037, 1050, 1058, 1094, 1107, 1112, 1141, 1166, 1173, 1199, 1212, 1223, 1236, 1270, 1298, 1307, 1323, 1336, 1342, 1360, 1370, 1380, 1383, 1389, 1395, 1402, 1419, 1486, 1488, 1493, 1500, 1506, 1516, 1533, 1607, 1632, 1654, 3023, 3028, 3034, 3040, 3055, 3055, 3078, 3086, 3088, 3096, 3106, 3119, 3166, 3168, 3186, 3195, 3208
Zero-point energy: 177.8 kcal/mol
Entropy at 298.15 K (vibrations below 60 cm^-1 counted as 60): 495.3 J/(mol K)
Rotational constants (GHz): 1.283, 0.251, 0.230

33
O=[N+]([O-])[C@@H]1CC[C@H](Cc2ccccc2)CC1
H 1.913 -0.374 2.180
H 3.200 1.839 -1.251
H -4.826 -2.520 0.808
H 0.306 -0.671 -1.305
C -0.509 0.038 -1.154
C 1.081 1.989 -0.840
C -2.971 -0.088 -0.652
C 0.328 0.695 1.168
H 1.548 -1.001 0.578
H -3.077 0.901 -1.081
H 0.826 2.292 -1.857
H -0.464 0.075 1.589
C -1.714 -0.695 -0.632
C 2.397 1.215 -0.855
C -2.715 -2.628 0.432
N 4.024 -0.010 0.531
C -4.086 -0.739 -0.138
H 2.325 0.332 -1.490
C 1.640 -0.086 1.164
H 0.434 1.563 1.825
H -0.926 1.849 -0.116
H -0.635 -2.461 -0.070
C -0.067 1.183 -0.228
H 1.216 2.907 -0.261
O 4.036 -1.051 -0.110
C 2.740 0.769 0.557
H -0.738 0.466 -2.133
H -5.052 -0.255 -0.168
H -2.609 -3.620 0.850
C -1.602 -1.973 -0.086
H 2.961 1.625 1.191
O 4.977 0.444 1.147
C -3.960 -2.012 0.408